**Bond dissociation enthalpies (computed, gas phase, 298.15 K, ±2 kJ/mol)**

N#Cc1cccc(C(=O)OCN)c1

bond	radicals formed	bond dissociation enthalpy (kJ/mol)
C-C	[C]#N + NCOC(=O)c1c[c]ccc1	551.5
C-H	N#Cc1[c]c(C(=O)OCN)ccc1 + hydrogen atom, [H]	483.2
C-H	N#Cc1[c]ccc(C(=O)OCN)c1 + hydrogen atom, [H]	479.8
C-H	N#Cc1cc[c]c(C(=O)OCN)c1 + hydrogen atom, [H]	478.8
C-H	N#Cc1c[c]cc(C(=O)OCN)c1 + hydrogen atom, [H]	475.6
C-C	N#Cc1c[c]ccc1 + NCO[C]=O	445.0
N-H	N#Cc1cccc(C(=O)OC[NH])c1 + hydrogen atom, [H]	435.7
C-O	N#Cc1cccc([C]=O)c1 + NC[O]	422.2
C-H	N#Cc1cccc(C(=O)O[CH]N)c1 + hydrogen atom, [H]	405.3
C-N	[CH2]OC(=O)c1cccc(C#N)c1 + amino radical, [NH2]	380.4
C-O	N#Cc1cccc(C([O])=O)c1 + [CH2]N	372.1

CSc1cccc2cc(C3CC3)[nH]c12

bond	radicals formed	bond dissociation enthalpy (kJ/mol)
C-C	CSc1cccc2c[c][nH]c12 + [CH]1CC1	503.8
C-H	CSc1cccc2[c]c(C3CC3)[nH]c12 + hydrogen atom, [H]	500.2
C-H	CSc1[c]ccc2cc(C3CC3)[nH]c12 + hydrogen atom, [H]	475.9
C-H	CSc1cc[c]c2cc(C3CC3)[nH]c12 + hydrogen atom, [H]	473.1
C-H	CSc1c[c]cc2cc(C3CC3)[nH]c12 + hydrogen atom, [H]	472.2
C-H	CSc1cccc2cc(C3[CH]C3)[nH]c12 + hydrogen atom, [H]	455.1
C-H	CSc1cccc2cc([C]3CC3)[nH]c12 + hydrogen atom, [H]	399.5
C-H	[CH2]Sc1cccc2cc(C3CC3)[nH]c12 + hydrogen atom, [H]	395.2
N-H	CSc1cccc2c1[N]C(C1CC1)=C2 + hydrogen atom, [H]	379.9
C-S	C[S] + [c]1cccc2cc(C3CC3)[nH]c12	371.6
C-S	methyl radical, [CH3] + [S]c1cccc2cc(C3CC3)[nH]c12	262.8

COc1cc(-c2ccccc2)c(SC)o1

bond	radicals formed	bond dissociation enthalpy (kJ/mol)
C-C	COc1c[c]c(SC)o1 + phenyl radical, [c]1ccccc1	524.6
C-H	COc1[c]c(-c2ccccc2)c(SC)o1 + hydrogen atom, [H]	503.1
C-H	COc1cc(-c2cc[c]cc2)c(SC)o1 + hydrogen atom, [H]	472.1
C-H	COc1cc(-c2c[c]ccc2)c(SC)o1 + hydrogen atom, [H]	470.9
C-H	COc1cc(-c2[c]cccc2)c(SC)o1 + hydrogen atom, [H]	468.2
C-O	methoxy radical, C[O] + CSc1o[c]cc1-c1ccccc1	455.8
C-H	[CH2]Oc1cc(-c2ccccc2)c(SC)o1 + hydrogen atom, [H]	415.1
C-H	[CH2]Sc1oc(OC)cc1-c1ccccc1 + hydrogen atom, [H]	401.4
C-S	COc1cc(-c2ccccc2)[c]o1 + C[S]	397.6
C-S	COc1cc(-c2ccccc2)c([S])o1 + methyl radical, [CH3]	229.9
C-O	methyl radical, [CH3] + CSc1oc([O])cc1-c1ccccc1	174.9

C[Si](C)(C)C1C=CCCC1[N+](=O)[O-]

bond	radicals formed	bond dissociation enthalpy (kJ/mol)
C-H	C[Si](C)(C)C1C=[C]CCC1[N+](=O)[O-] + hydrogen atom, [H]	460.9
C-H	C[Si](C)(C)C1[C]=CCCC1[N+](=O)[O-] + hydrogen atom, [H]	454.8
C-H	[CH2][Si](C)(C)C1C=CCCC1[N+](=O)[O-] + hydrogen atom, [H]	423.5
C-H	C[Si](C)(C)C1C=CC[CH]C1[N+](=O)[O-] + hydrogen atom, [H]	416.0
C-Si	methyl radical, [CH3] + C[Si](C)C1C=CCCC1[N+](=O)[O-]	389.7
C-H	C[Si](C)(C)C1C=CCC[C]1[N+](=O)[O-] + hydrogen atom, [H]	373.0
C-H	C[Si](C)(C)C1C=C[CH]CC1[N+](=O)[O-] + hydrogen atom, [H]	350.2
C-H	C[Si](C)(C)[C]1C=CCCC1[N+](=O)[O-] + hydrogen atom, [H]	345.1
C-Si	C[Si](C)C + O=[N+]([O-])C1[CH]C=CCC1	315.8
C-N	C[Si](C)(C)C1[CH]CCC=C1 + O=[N+][O-]	252.6

CC(=O)c1nc(Cc2ccccc2)cs1

bond	radicals formed	bond dissociation enthalpy (kJ/mol)
C-H	CC(=O)c1nc(Cc2ccccc2)[c]s1 + hydrogen atom, [H]	496.9
C-H	CC(=O)c1nc(Cc2cc[c]cc2)cs1 + hydrogen atom, [H]	472.8
C-H	CC(=O)c1nc(Cc2[c]cccc2)cs1 + hydrogen atom, [H]	472.1
C-H	CC(=O)c1nc(Cc2c[c]ccc2)cs1 + hydrogen atom, [H]	471.5
C-C	acetyl radical, C[C]=O + [c]1nc(Cc2ccccc2)cs1	410.6
C-H	[CH2]C(=O)c1nc(Cc2ccccc2)cs1 + hydrogen atom, [H]	400.9
C-C	CC(=O)c1n[c]cs1 + benzyl radical, [CH2]c1ccccc1	397.3
C-C	[CH2]c1csc(C(C)=O)n1 + phenyl radical, [c]1ccccc1	387.3
C-C	methyl radical, [CH3] + O=[C]c1nc(Cc2ccccc2)cs1	370.7
C-H	CC(=O)c1nc([CH]c2ccccc2)cs1 + hydrogen atom, [H]	344.2

NC(CO)C(=O)NCCO

bond	radicals formed	bond dissociation enthalpy (kJ/mol)
N-H	NC(CO)C(=O)[N]CCO + hydrogen atom, [H]	454.7
O-H	NC(CO)C(=O)NCC[O] + hydrogen atom, [H]	441.9
O-H	NC(C[O])C(=O)NCCO + hydrogen atom, [H]	441.1
N-H	[NH]C(CO)C(=O)NCCO + hydrogen atom, [H]	423.2
C-N	[NH]C(=O)C(N)CO + [CH2]CO	417.9
C-N	NC([C]=O)CO + [NH]CCO	412.2
C-O	[CH2]C(N)C(=O)NCCO + hydroxyl radical, [OH]	400.4
C-O	[CH2]CNC(=O)C(N)CO + hydroxyl radical, [OH]	398.0
C-H	NC([CH]O)C(=O)NCCO + hydrogen atom, [H]	395.3
C-H	NC(CO)C(=O)N[CH]CO + hydrogen atom, [H]	394.6
C-H	NC(CO)C(=O)NC[CH]O + hydrogen atom, [H]	386.9
C-H	N[C](CO)C(=O)NCCO + hydrogen atom, [H]	354.3
C-C	N[CH]CO + O=[C]NCCO	352.6
C-N	amino radical, [NH2] + O=C([CH]CO)NCCO	350.7
C-C	[CH2]NC(=O)C(N)CO + [CH2]O	335.3
C-C	N[CH]C(=O)NCCO + [CH2]O	318.3

NS(=O)(=O)c1ccncc1NC(O)C=NO

bond	radicals formed	bond dissociation enthalpy (kJ/mol)
C-H	NS(=O)(=O)c1[c]cncc1NC(O)C=NO + hydrogen atom, [H]	481.7
O-H	NS(=O)(=O)c1ccncc1NC([O])C=NO + hydrogen atom, [H]	458.8
N-H	[NH]S(=O)(=O)c1ccncc1NC(O)C=NO + hydrogen atom, [H]	455.2
C-H	NS(=O)(=O)c1c[c]ncc1NC(O)C=NO + hydrogen atom, [H]	454.0
C-H	NS(=O)(=O)c1ccncc1NC(O)[C]=NO + hydrogen atom, [H]	447.7
C-H	NS(=O)(=O)c1ccn[c]c1NC(O)C=NO + hydrogen atom, [H]	446.0
C-N	NS(=O)(=O)c1[c]cncc1 + [NH]C(O)C=NO	445.3
N-H	NS(=O)(=O)c1ccncc1[N]C(O)C=NO + hydrogen atom, [H]	395.9
C-C	NS(=O)(=O)c1ccncc1N[CH]O + [CH]=NO	389.8
O-H	NS(=O)(=O)c1ccncc1NC(O)C=N[O] + hydrogen atom, [H]	362.5
C-S	N[S](=O)=O + ON=CC(O)Nc1[c]ccnc1	359.5
N-S	amino radical, [NH2] + O=[S](=O)c1ccncc1NC(O)C=NO	328.9
C-H	NS(=O)(=O)c1ccncc1N[C](O)C=NO + hydrogen atom, [H]	326.7
C-O	NS(=O)(=O)c1ccncc1N[CH]C=NO + hydroxyl radical, [OH]	322.4
N-O	[N]=CC(O)Nc1cnccc1S(N)(=O)=O + hydroxyl radical, [OH]	262.7
C-N	[NH]c1cnccc1S(N)(=O)=O + O[CH]C=NO	247.3

COC1CC(C(C)C)C(=O)O1

bond	radicals formed	bond dissociation enthalpy (kJ/mol)
C-H	[CH2]C(C)C1CC(OC)OC1=O + hydrogen atom, [H]	423.8
C-H	COC1[CH]C(C(C)C)C(=O)O1 + hydrogen atom, [H]	421.2
C-H	CO[C]1CC(C(C)C)C(=O)O1 + hydrogen atom, [H]	410.6
C-H	[CH2]OC1CC(C(C)C)C(=O)O1 + hydrogen atom, [H]	410.1
C-H	COC1CC([C](C)C)C(=O)O1 + hydrogen atom, [H]	405.9
C-O	methoxy radical, C[O] + CC(C)C1C[CH]OC1=O	386.2
C-H	COC1C[C](C(C)C)C(=O)O1 + hydrogen atom, [H]	383.6
C-C	C[CH]C1CC(OC)OC1=O + methyl radical, [CH3]	369.4
C-O	methyl radical, [CH3] + CC(C)C1CC([O])OC1=O	359.4
C-C	COC1C[CH]C(=O)O1 + isopropyl radical, C[CH]C	349.5